# Conformers of C[C@H](c1ncno1)[C@H]1CC(Cl)(Cl)C[C@H]1CO, computed (isolated molecules, atoms numbered as in the SMILES, hydrogens last, from a machine-learned potential, ±0.4 kJ/mol)

conformer	shape	ΔE (kJ/mol)
1	C1-C2-C3-N4 -55°; C1-C2-C8-C9 71°; C13-C14-C15-O16 56°; C14-C15-O16-H30 167°	0.0
2	C1-C2-C3-N4 -43°; C1-C2-C8-C9 168°; C13-C14-C15-O16 60°; C14-C15-O16-H30 -171°	0.1
3	C1-C2-C3-N4 151°; C1-C2-C8-C9 93°; C13-C14-C15-O16 51°; C14-C15-O16-H30 90°; hydrogen bond O16-H···N4 1.90 Å	0.6
4	C1-C2-C3-N4 118°; C1-C2-C8-C9 168°; C13-C14-C15-O16 60°; C14-C15-O16-H30 -174°	1.4
5	C1-C2-C3-N4 -116°; C1-C2-C8-C9 63°; C13-C14-C15-O16 -175°; C14-C15-O16-H30 68°	3.1